## Calculated conformers (gas phase, atoms numbered as in the SMILES, hydrogens last, ±0.1 kcal/mol)

### CO[C@H]1[C@H]([C@H](SC)C(=O)c2oncc2C(N)=O)CCCC[C@@H]1SC

conformer,shape,ΔE (kcal/mol)
1,C1-O2-C3-C4 135°; C3-C4-C5-S6 172°; C4-C5-S6-C7 157°; C4-C5-C8-O9 -136°; C5-C8-C10-O11 -6°; hydrogen bond N16-H···O9 1.83 Å,0.00
2,C1-O2-C3-C4 121°; C3-C4-C5-S6 -177°; C4-C5-S6-C7 109°; C4-C5-C8-O9 43°; C5-C8-C10-O11 0°; hydrogen bond N16-H···O9 1.85 Å,0.77
3,C1-O2-C3-C4 124°; C3-C4-C5-S6 178°; C4-C5-S6-C7 -39°; C4-C5-C8-O9 -133°; C5-C8-C10-O11 -7°; hydrogen bond N16-H···O9 1.83 Å,3.99
4,C1-O2-C3-C4 113°; C3-C4-C5-S6 169°; C4-C5-S6-C7 172°; C4-C5-C8-O9 -138°; C5-C8-C10-O11 -40°,5.62
5,C1-O2-C3-C4 142°; C3-C4-C5-S6 -49°; C4-C5-S6-C7 -64°; C4-C5-C8-O9 109°; C5-C8-C10-O11 -12°; hydrogen bond N16-H···O9 1.86 Å,6.83

### CO[C@H]1[C@H]([C@@H](SC)C(=O)c2oncc2C(N)=O)CCCC[C@H]1SC

conformer,shape,ΔE (kcal/mol)
1,C1-O2-C3-C4 147°; C3-C4-C5-S6 -60°; C4-C5-S6-C7 -161°; C4-C5-C8-O9 -135°; C5-C8-C10-O11 31°; hydrogen bond N16-H···O9 1.92 Å,0.00
2,C1-O2-C3-C4 143°; C3-C4-C5-S6 -69°; C4-C5-S6-C7 -170°; C4-C5-C8-O9 -115°; C5-C8-C10-O11 7°; hydrogen bond N16-H···O9 1.86 Å,0.04
3,C1-O2-C3-C4 134°; C3-C4-C5-S6 171°; C4-C5-S6-C7 -116°; C4-C5-C8-O9 -25°; C5-C8-C10-O11 -11°; hydrogen bond N16-H···O9 1.86 Å,1.38
4,C1-O2-C3-C4 150°; C3-C4-C5-S6 -66°; C4-C5-S6-C7 -94°; C4-C5-C8-O9 -103°; C5-C8-C10-O11 9°; hydrogen bond N16-H···O9 1.87 Å,3.38
5,C1-O2-C3-C4 127°; C3-C4-C5-S6 175°; C4-C5-S6-C7 89°; C4-C5-C8-O9 -34°; C5-C8-C10-O11 -12°; hydrogen bond N16-H···O9 1.86 Å,5.82

### CO/C(C[N+](=O)[O-])=N/CC(=O)O

conformer,shape,ΔE (kcal/mol)
1,C1-O2-C3-C4 178°; O2-C3-C4-N5 -57°; C3-C4-N5-O6 -54°; C3-N8-C9-C10 71°; N8-C9-C10-O11 -27°,0.00
2,C1-O2-C3-C4 178°; O2-C3-C4-N5 -80°; C3-C4-N5-O6 131°; C3-N8-C9-C10 77°; N8-C9-C10-O11 -29°,0.07
3,C1-O2-C3-C4 177°; O2-C3-C4-N5 -84°; C3-C4-N5-O6 -32°; C3-N8-C9-C10 177°; N8-C9-C10-O11 -177°; hydrogen bond O12-H···N8 1.92 Å,1.17
4,C1-O2-C3-C4 178°; O2-C3-C4-N5 -108°; C3-C4-N5-O6 -106°; C3-N8-C9-C10 -92°; N8-C9-C10-O11 15°,1.89